Enthalpies of isomers (computed, gas phase, 298.15 K, ±1.1 kJ/mol)

C9H13N5OS:

isomer	enthalpy above the lowest of these (kJ/mol)
O/N=C\[C@H]1CNCC[C@H]1Sc1ccnnn1	0.0
O/N=C\[C@H]1CNCC[C@@H]1Sc1ccnnn1	0.1
O/N=C/[C@H]1CNCC[C@@H]1Sc1ccnnn1	0.2
O/N=C/[C@H]1CNCC[C@H]1Sc1ccnnn1	1.1

C13H16FNO:

isomer	enthalpy above the lowest of these (kJ/mol)
CC(C)(C)[C@H]1C(=O)N[C@@H]1c1ccc(F)cc1	0.0
CC(C)(C)[C@H]1C(=O)N[C@H]1c1ccc(F)cc1	14.4

C12H16O2:

isomer	enthalpy above the lowest of these (kJ/mol)
CC(=O)O/C=C/C=C/C=C/C1CCC1	0.0
CC(=O)O/C=C/C=C/C=C\C1CCC1	5.2
CC(=O)O/C=C/C=C\C=C\C1CCC1	5.3
CC(=O)O/C=C/C=C\C=C/C1CCC1	11.3